## Bonds broken and formed, calculated (isolated molecules, 298.15 K, bond dissociation enthalpies in kcal/mol, machine-learned potential, ±0.5 kcal/mol)

NC(=O)c1cocc1N + Cl (hydrogen chloride) -> NC(=O)c1c(N)coc1Cl + [H][H] (hydrogen); broken C-H in NC(=O)c1cocc1N 118.2, Cl-H in Cl (hydrogen chloride) 103.0; formed C-Cl in NC(=O)c1c(N)coc1Cl 100.8, H-H in [H][H] (hydrogen) 104.1; ΔH 221.2 - 204.9 = 16.3 kcal/mol

NCc1cocc1O + Cl (hydrogen chloride) -> NC(Cl)c1cocc1O + [H][H] (hydrogen); broken C-H in NCc1cocc1O 87.2, Cl-H in Cl (hydrogen chloride) 103.0; formed C-Cl in NC(Cl)c1cocc1O 75.4, H-H in [H][H] (hydrogen) 104.1; ΔH 190.2 - 179.5 = 10.7 kcal/mol